**Isomers, calculated (gas phase, 298.15 K)**

**C10H14F2Si (±0.02 eV)**

isomer: ΔH relative to the lowest isomer listed (eV)
- C[Si](C)(C)c1cccc(C(F)F)c1: 0.000
- C[Si](C)(C)c1ccccc1C(F)F: 0.058

**C10H14N2O (±0.02 eV)**

- CCOC(=N)Cc1ccc(N)cc1: 0.000
- Cc1ccc(COC(=N)CN)cc1: 0.279
- ON1CCN(c2ccccc2)CC1: 1.955
- N=C(CCN)OCc1ccccc1: 0.354
- N[C@H]1CN(c2ccccc2)CCO1: 0.510

**C14H21N3O3S2 (±0.014 eV)**

- C[C@@H]([C@H]1CCCO1)[C@H]1SCc2cnc(S(C)(=O)=O)nc2N1C: 0.000
- C[C@H]([C@H]1CCCO1)[C@@H]1SCc2cnc(S(C)(=O)=O)nc2N1C: 0.029
- C[C@H]([C@@H]1CCCO1)[C@H]1SCc2cnc(S(C)(=O)=O)nc2N1C: 0.026
- C[C@H]([C@H]1CCCO1)[C@H]1SCc2cnc(S(C)(=O)=O)nc2N1C: 0.027

**C14H12N2 (±0.03 eV)**

- N#Cc1ccc(-c2cccc(CN)c2)cc1: 0.815
- Cc1ccc2nc(-c3ccccc3)[nH]c2c1: 0.000
- N#CCc1cccc(-c2ccc(N)cc2)c1: 0.606
- N#CCc1ccc(-c2ccc(N)cc2)cc1: 0.614